# Proton affinity by substituent (computed, isolated molecules, 298.15 K, machine-learned potential, ±1.9 kJ/mol)

substituent: molecule | product | proton affinity (kJ/mol)
trifluoromethyl: FC(F)(F)c1cncc(Cl)c1 | FC(F)(F)c1c[nH+]cc(Cl)c1 | 872.1
fluoro: Fc1cncc(Cl)c1 | Fc1c[nH+]cc(Cl)c1 | 880.8
methoxy: COc1cncc(Cl)c1 | COc1c[nH+]cc(Cl)c1 | 922.2
acetamido: CC(=O)Nc1cncc(Cl)c1 | CC(=O)Nc1c[nH+]cc(Cl)c1 | 928.1
cyclopropyl: Clc1cncc(C2CC2)c1 | Clc1c[nH+]cc(C2CC2)c1 | 930.6